# Isomers of C14H16O2, calculated (isolated molecules, 298.15 K, from a machine-learned potential, ±0.3 kcal/mol)

{"isomer": "O=C(O)[C@H]1CCC=C[C@@H]1Cc1ccccc1", "delta_h_relative_to_the_lowest_isomer_listed_kcal_per_mol": 0.0}
{"isomer": "O=C(O)[C@H]1CCC=C[C@H]1Cc1ccccc1", "delta_h_relative_to_the_lowest_isomer_listed_kcal_per_mol": 1.1}